Enthalpies of homolysis (calculated, gas phase, 298.15 K, ±0.02 eV):

CC(=O)C1C=CCCC1[N+](=O)[O-]:

bond,radicals formed,enthalpy of homolysis (eV)
C-C,[CH3] + O=[C]C1C=CCCC1[N+](=O)[O-],3.740
C-C,C[C]=O + O=[N+]([O-])C1[CH]C=CCC1,2.965
C-H,[CH2]C(=O)C1C=CCCC1[N+](=O)[O-] + [H],4.191
C-H,CC(=O)[C]1C=CCCC1[N+](=O)[O-] + [H],3.392
C-H,CC(=O)C1[C]=CCCC1[N+](=O)[O-] + [H],4.786
C-H,CC(=O)C1C=[C]CCC1[N+](=O)[O-] + [H],4.765
C-H,CC(=O)C1C=C[CH]CC1[N+](=O)[O-] + [H],3.660
C-H,CC(=O)C1C=CC[CH]C1[N+](=O)[O-] + [H],4.312
C-H,CC(=O)C1C=CCC[C]1[N+](=O)[O-] + [H],4.080
C-N,CC(=O)C1[CH]CCC=C1 + O=[N+][O-],2.720

CCc1cccc(C(=O)CO)c1:

bond,radicals formed,enthalpy of homolysis (eV)
C-C,[CH3] + [CH2]c1cccc(C(=O)CO)c1,3.383
C-C,[CH2]C + O=C(CO)c1c[c]ccc1,4.458
C-C,CCc1c[c]ccc1 + O=[C]CO,4.384
C-C,CCc1cccc([C]=O)c1 + [CH2]O,3.598
C-O,[CH2]C(=O)c1cccc(CC)c1 + [OH],3.930
C-H,[CH2]Cc1cccc(C(=O)CO)c1 + [H],4.421
C-H,C[CH]c1cccc(C(=O)CO)c1 + [H],3.801
C-H,CCc1[c]ccc(C(=O)CO)c1 + [H],4.889
C-H,CCc1c[c]cc(C(=O)CO)c1 + [H],4.895
C-H,CCc1cc[c]c(C(=O)CO)c1 + [H],4.871
C-H,CCc1cccc(C(=O)[CH]O)c1 + [H],3.499
O-H,CCc1cccc(C(=O)C[O])c1 + [H],4.740
C-H,CCc1[c]c(C(=O)CO)ccc1 + [H],4.855

CCNOC(C)=O:

bond,radicals formed,enthalpy of homolysis (eV)
C-C,[CH3] + [CH2]NOC(C)=O,3.742
C-N,[CH2]C + CC(=O)O[NH],3.254
N-O,CC[NH] + CC([O])=O,2.463
C-O,CCN[O] + C[C]=O,2.994
C-C,CCNO[C]=O + [CH3],4.093
C-H,[CH2]CNOC(C)=O + [H],4.430
C-H,C[CH]NOC(C)=O + [H],4.118
N-H,CC[N]OC(C)=O + [H],3.790
C-H,[CH2]C(=O)ONCC + [H],4.276

COc1ccc2cc(OC(C)=O)oc2c1:

bond,radicals formed,enthalpy of homolysis (eV)
C-O,[CH3] + CC(=O)Oc1cc2ccc([O])cc2o1,2.624
C-O,C[O] + CC(=O)Oc1cc2cc[c]cc2o1,4.399
C-O,COc1ccc2c[c]oc2c1 + CC([O])=O,4.625
C-O,COc1ccc2cc([O])oc2c1 + C[C]=O,2.295
C-C,COc1ccc2cc(O[C]=O)oc2c1 + [CH3],4.142
C-H,[CH2]Oc1ccc2cc(OC(C)=O)oc2c1 + [H],4.228
C-H,COc1[c]cc2cc(OC(C)=O)oc2c1 + [H],4.915
C-H,COc1c[c]c2cc(OC(C)=O)oc2c1 + [H],4.925
C-H,COc1ccc2[c]c(OC(C)=O)oc2c1 + [H],5.248
C-H,[CH2]C(=O)Oc1cc2ccc(OC)cc2o1 + [H],4.247
C-H,COc1[c]c2oc(OC(C)=O)cc2cc1 + [H],5.000